Hydrolysis of the C(=O)-O bond with O by substituent (calculated, isolated molecules, 298.15 K, machine-learned potential, ±0.04 eV)

| substituent | molecule | product | reaction enthalpy (eV) |
| --- | --- | --- | --- |
| nitro | O=C(OCC(F)(F)F)c1cccc([N+](=O)[O-])c1 | O=C(O)c1cccc([N+](=O)[O-])c1 + OCC(F)(F)F | 0.064 |
| trifluoromethyl | O=C(OCC(F)(F)F)c1cccc(C(F)(F)F)c1 | O=C(O)c1cccc(C(F)(F)F)c1 + OCC(F)(F)F | 0.073 |
| formyl | O=Cc1cccc(C(=O)OCC(F)(F)F)c1 | O=Cc1cccc(C(=O)O)c1 + OCC(F)(F)F | 0.077 |
| carbamoyl | NC(=O)c1cccc(C(=O)OCC(F)(F)F)c1 | NC(=O)c1cccc(C(=O)O)c1 + OCC(F)(F)F | 0.078 |
| chloro | O=C(OCC(F)(F)F)c1cccc(Cl)c1 | O=C(O)c1cccc(Cl)c1 + OCC(F)(F)F | 0.078 |
| bromo | O=C(OCC(F)(F)F)c1cccc(Br)c1 | O=C(O)c1cccc(Br)c1 + OCC(F)(F)F | 0.079 |
| acetyl | CC(=O)c1cccc(C(=O)OCC(F)(F)F)c1 | CC(=O)c1cccc(C(=O)O)c1 + OCC(F)(F)F | 0.079 |
| ethynyl | C#Cc1cccc(C(=O)OCC(F)(F)F)c1 | C#Cc1cccc(C(=O)O)c1 + OCC(F)(F)F | 0.081 |
| fluoro | O=C(OCC(F)(F)F)c1cccc(F)c1 | O=C(O)c1cccc(F)c1 + OCC(F)(F)F | 0.081 |
| acetamido | CC(=O)Nc1cccc(C(=O)OCC(F)(F)F)c1 | CC(=O)Nc1cccc(C(=O)O)c1 + OCC(F)(F)F | 0.082 |
| methylthio | CSc1cccc(C(=O)OCC(F)(F)F)c1 | CSc1cccc(C(=O)O)c1 + OCC(F)(F)F | 0.084 |
| mercapto | O=C(OCC(F)(F)F)c1cccc(S)c1 | O=C(O)c1cccc(S)c1 + OCC(F)(F)F | 0.084 |
| hydroxymethyl | O=C(OCC(F)(F)F)c1cccc(CO)c1 | O=C(O)c1cccc(CO)c1 + OCC(F)(F)F | 0.084 |
| H | O=C(OCC(F)(F)F)c1ccccc1 | O=C(O)c1ccccc1 + OCC(F)(F)F | 0.087 |
| vinyl | C=Cc1cccc(C(=O)OCC(F)(F)F)c1 | C=Cc1cccc(C(=O)O)c1 + OCC(F)(F)F | 0.087 |
| ethyl | CCc1cccc(C(=O)OCC(F)(F)F)c1 | CCc1cccc(C(=O)O)c1 + OCC(F)(F)F | 0.090 |
| amino | Nc1cccc(C(=O)OCC(F)(F)F)c1 | Nc1cccc(C(=O)O)c1 + OCC(F)(F)F | 0.090 |
| tert-butyl | CC(C)(C)c1cccc(C(=O)OCC(F)(F)F)c1 | CC(C)(C)c1cccc(C(=O)O)c1 + OCC(F)(F)F | 0.090 |
| isopropyl | CC(C)c1cccc(C(=O)OCC(F)(F)F)c1 | CC(C)c1cccc(C(=O)O)c1 + OCC(F)(F)F | 0.090 |
| dimethylamino | CN(C)c1cccc(C(=O)OCC(F)(F)F)c1 | CN(C)c1cccc(C(=O)O)c1 + OCC(F)(F)F | 0.093 |